Electron affinities of radicals, computed (gas phase, 298.15 K, from a machine-learned potential, ±3 kJ/mol)

radical: anion | electron affinity (kJ/mol)
[CH2]C(=O)N1CCN(Cc2ccccc2)CC1: [CH2-]C(=O)N1CCN(Cc2ccccc2)CC1 | 166.9